## Calculated isomers of C14H20BrN5O (isolated molecules, 298.15 K, from a machine-learned potential, ±1.3 kJ/mol)

isomer: relative enthalpy (kJ/mol)
CC(=O)[C@H]1CCC[C@]1(Br)N[C@H]1CCc2nnncc2NC1: 0
CC(=O)[C@H]1CCC[C@@]1(Br)N[C@H]1CCc2nnncc2NC1: 1
CC(=O)[C@H]1CCC[C@@]1(Br)N[C@@H]1CCc2nnncc2NC1: 10
CC(=O)[C@H]1CCC[C@]1(Br)N[C@@H]1CCc2nnncc2NC1: 11